Interaction energies, calculated (isolated molecules, molecules kept rigid in the shapes that they have in contact, zero with the same shapes far apart, machine-learned potential, ±0.1 kcal/mol):

2-pyridone, O=c1cccc[nH]1 and carbon disulfide, S=C=S, C···S

distance (Å),interaction energy (kcal/mol)
3.09,-1.2
3.29,-2.9
3.49,-3.4
3.69,-3.2
3.89,-2.8
4.19,-2.2
4.49,-1.6
4.99,-0.9
5.49,-0.5
6.49,-0.2
7.49,-0.1
9.49,0.0

CCNC(=O)O and pyrrole, c1cc[nH]c1, O···H

distance (Å),interaction energy (kcal/mol)
1.56,-3.4
1.76,-8.1
1.96,-9.1
2.16,-8.5
2.36,-7.4
2.66,-5.6
2.96,-4.0
3.46,-2.3
3.96,-1.4
4.96,-0.6
5.96,-0.3
7.96,-0.1

O=C(F)CCO and acetamide, CC(N)=O, H···O

distance (Å),interaction energy (kcal/mol)
1.37,-5.6
1.57,-13.2
1.77,-14.8
1.97,-13.9
2.17,-12.2
2.47,-9.3
2.77,-6.9
3.27,-4.2
3.77,-2.7
4.77,-1.3
5.77,-0.7
7.77,-0.3

O=C[C@@H]([SiH3])CBr and acetaldehyde, CC=O, Br···C

distance (Å),interaction energy (kcal/mol)
3.24,-3.5
3.44,-5.0
3.64,-5.4
3.84,-5.2
4.04,-4.7
4.34,-3.8
4.64,-3.0
5.14,-2.0
5.64,-1.3
6.64,-0.6
7.64,-0.3
9.64,-0.1

COC/C=C/Cl and tetrahydrofuran, C1CCOC1, Cl···C

distance (Å),interaction energy (kcal/mol)
3.69,-3.8
3.89,-5.8
4.09,-6.2
4.29,-6.0
4.49,-5.4
4.79,-4.3
5.09,-3.4
5.59,-2.2
6.09,-1.5
7.09,-0.7
8.09,-0.4
10.09,-0.1

O=C(O)CCBr and methyl formate, COC=O, H···O

distance (Å),interaction energy (kcal/mol)
1.35,-2.5
1.55,-9.8
1.75,-11.3
1.95,-10.5
2.15,-9.0
2.45,-6.6
2.75,-4.8
3.25,-2.8
3.75,-1.8
4.75,-0.8
5.75,-0.4
7.75,-0.1